# Tautomeric equilibria (computed, gas phase, 298.15 K, ±0.02 eV)

| tautomer A | tautomer B | ΔH (A to B) (eV) | ΔG (A to B) (eV) |
| --- | --- | --- | --- |
| CC(C)(C)C(NC(F)(F)F)=C(O)O | CC(C)(C)C(NC(F)(F)F)C(=O)O | -1.100 | -1.116 |
| C=CCC(OC(=C)O)c1ccc(N)cc1 | C=CCC(OC(C)=O)c1ccc(N)cc1 | -1.114 | -1.143 |
| NCC1=C(O)OC(O)C1 | NCC1CC(O)OC1=O | -1.045 | -1.012 |